Electron affinities of radicals (calculated, gas phase, 298.15 K, from a machine-learned potential, ±0.5 kcal/mol):

radical                        anion                           electron affinity (kcal/mol)
CC([N]c1ccccc1)C1OCCc2ccccc21  CC([N-]c1ccccc1)C1OCCc2ccccc21  44.0
[O]CCC1CCCC1F                  [O-]CCC1CCCC1F                  50.0
[NH]c1ccc(C(=N)CF)cc1          N=C(CF)c1ccc([NH-])cc1          50.6
C[CH]C(=O)C=CC(O)CO            C[CH-]C(=O)C=CC(O)CO            58.7
CCC(=O)C=CC(O)C[O]             CCC(=O)C=CC(O)C[O-]             66.4
CCC(=O)C=CC([O])CO             CCC(=O)C=CC([O-])CO             68.6